## Calculated geometry of COC/C=C/[C@H](C=O)SC, C7H12O2S (isolated molecules, Å, at the energy minimum)

22
COC/C=C/[C@H](C=O)SC C7H12O2S
C -0.2368 2.9926 -0.6975
O 0.9457 3.0712 0.0697
C 1.6528 1.8456 0.0934
C 0.9326 0.7883 0.8710
C 0.5677 -0.3846 0.3540
C -0.1561 -1.4332 1.1235
C 0.3629 -2.8332 0.9086
O 1.0003 -3.1704 -0.0603
S -1.9347 -1.5682 0.7016
C -1.8295 -1.8253 -1.0790
H -0.0133 2.7006 -1.7288
H -0.9472 2.2765 -0.2775
H -0.6814 3.9832 -0.6950
H 1.8399 1.4923 -0.9276
H 2.6110 2.0736 0.5586
H 0.6938 1.0307 1.9020
H 0.8110 -0.6220 -0.6750
H -0.1696 -1.2097 2.1911
H 0.0518 -3.5628 1.6743
H -1.1582 -2.6476 -1.3182
H -1.5071 -0.9193 -1.5852
H -2.8357 -2.0782 -1.4038

Rotational constants (GHz): 1.731, 0.575, 0.494